Reaction enthalpies from bond strengths (calculated, isolated molecules, 298.15 K, bond dissociation enthalpies in kJ/mol, machine-learned potential, ±2 kJ/mol):

CC(=O)NN1CC1c1cccs1 + N → CC(=O)NN + c1csc(C2CN2)c1; broken N-N in CC(=O)NN1CC1c1cccs1 283.6, N-H in N 448.6; formed N-N in CC(=O)NN 321.1, N-H in c1csc(C2CN2)c1 397.3; ΔH 732.2 - 718.4 = 13.8 kJ/mol

CC(CC(C)(C)C)C(=O)O + OO → CC(C)(C)CC(O)C(=O)O + CO; broken C-C in CC(CC(C)(C)C)C(=O)O 340.0, O-O in OO 209.5; formed C-O in CC(C)(C)CC(O)C(=O)O 365.8, C-O in CO 384.1; ΔH 549.5 - 749.9 = -200.4 kJ/mol

Cc1cc(C)on1 + ClCl → Cc1cc(CCl)no1 + Cl; broken C-H in Cc1cc(C)on1 390.3, Cl-Cl in ClCl 242.0; formed C-Cl in Cc1cc(CCl)no1 307.6, H-Cl in Cl 431.1; ΔH 632.3 - 738.7 = -106.4 kJ/mol